Electron affinities of radicals (calculated, isolated molecules, 298.15 K, from a machine-learned potential, ±1.9 kJ/mol)

{"radical": "[CH2]C(=O)CC(C)=NC", "anion": "[CH2-]C(=O)CC(C)=NC", "electron_affinity_kj_per_mol": 205}
{"radical": "CN=C(C)[CH]C#N", "anion": "CN=C(C)[CH-]C#N", "electron_affinity_kj_per_mol": 227}
{"radical": "CN=C(C)[CH]C(C)=O", "anion": "CN=C(C)[CH-]C(C)=O", "electron_affinity_kj_per_mol": 227}
{"radical": "CN=C(C)[CH]C(=O)O", "anion": "CN=C(C)[CH-]C(=O)O", "electron_affinity_kj_per_mol": 230}
{"radical": "CN=C(C)CC([O])=O", "anion": "CN=C(C)CC(=O)[O-]", "electron_affinity_kj_per_mol": 356}